**Deprotonation enthalpies, computed (isolated molecules, 298.15 K, ±0.5 kcal/mol)**

c1onc2c1NC2

| ion formed | atom | deprotonation enthalpy (kcal/mol) |
| --- | --- | --- |
| c1onc2c1[N-]C2 | N | 361.9 |

c1onc2c1NCN2

| ion formed | atom | deprotonation enthalpy (kcal/mol) |
| --- | --- | --- |
| c1onc2c1NC[N-]2 | N | 354.7 |
| c1onc2c1[N-]CN2 | N | 357.8 |

c1scc2c1CCCN2

| ion formed | atom | deprotonation enthalpy (kcal/mol) |
| --- | --- | --- |
| c1scc2c1CCC[N-]2 | N | 369.7 |